Isomers (computed, gas phase, 298.15 K):

C9H9F3N4O5 (±0.9 kcal/mol)

| isomer | enthalpy above the lowest of these (kcal/mol) |
| --- | --- |
| C=CNC(=O)[C@H](C)O/C(=N\O)c1nnc(OC(F)(F)F)o1 | 0.0 |
| NCOC[C@H](c1cc(F)nc([N+](=O)[O-])c1[N+](=O)[O-])C(F)F | 83.2 |

C11H14O (±0.2 kcal/mol)

| isomer | enthalpy above the lowest of these (kcal/mol) |
| --- | --- |
| O=C[C@@H]1C=C[C@H](C2CCC2)C=C1 | 0.0 |
| O=C[C@@H]1C=C[C@@H](C2CCC2)C=C1 | 0.2 |

C9H14O2S (±0.2 kcal/mol)

| isomer | enthalpy above the lowest of these (kcal/mol) |
| --- | --- |
| C#C[C@@H]1CC[C@H](S(C)(=O)=O)CC1 | 0.0 |
| C#C[C@@H]1CC[C@@H](S(C)(=O)=O)CC1 | 0.2 |

C11H19NO (±0.2 kcal/mol)

| isomer | enthalpy above the lowest of these (kcal/mol) |
| --- | --- |
| C1CCO[C@H]2[C@H](CC1)C[C@H]1CN[C@H]12 | 0.0 |
| C1CCO[C@H]2[C@@H](CC1)C[C@H]1CN[C@H]12 | 2.5 |
| C1CCO[C@H]2[C@@H](CC1)C[C@H]1CN[C@@H]12 | 22.5 |
| C1CCO[C@H]2[C@H](CC1)C[C@@H]1CN[C@H]12 | 27.0 |

C6H7BrO4 (±0.2 kcal/mol)

| isomer | enthalpy above the lowest of these (kcal/mol) |
| --- | --- |
| COC(=O)C(=O)/C=C\[C@H](O)Br | 0.0 |
| COC(=O)C(=O)/C=C/[C@H](O)Br | 0.2 |

C13H23NO (±0.2 kcal/mol)

| isomer | enthalpy above the lowest of these (kcal/mol) |
| --- | --- |
| CC(=O)[C@H]1CC[C@@H]2CCCCC[C@H]2NC1 | 0.0 |
| CC(=O)[C@H]1CC[C@@H]2CCCCC[C@@H]2NC1 | 0.1 |
| CC(=O)[C@H]1CC[C@H]2CCCCC[C@H]2NC1 | 0.7 |
| CC(=O)[C@H]1CC[C@H]2CCCCC[C@@H]2NC1 | 1.1 |

C8H5BrO (±0.5 kcal/mol)

| isomer | enthalpy above the lowest of these (kcal/mol) |
| --- | --- |
| Brc1ccc2ccoc2c1 | 0.0 |
| Brc1cc2ccccc2o1 | 2.4 |
| C#Cc1ccc(O)c(Br)c1 | 29.1 |
| C#Cc1cc(O)cc(Br)c1 | 31.2 |

C9H10N4O3S (±0.3 kcal/mol)

| isomer | enthalpy above the lowest of these (kcal/mol) |
| --- | --- |
| C#C[C@H]1OCCC[C@@H](C(=O)Oc2nn[nH]n2)S1 | 0.0 |
| C#C[C@H]1OCCC[C@H](C(=O)Oc2nn[nH]n2)S1 | 0.8 |